Computed conformers of C1CC[C@H](S[C@@]23COCC[C@@H]2OCCCN3)CNC1 (gas phase, atoms numbered as in the SMILES, hydrogens last, ±0.4 kJ/mol)

conformer	shape	relative energy (kJ/mol)
1	C3-C4-S5-C6 107°; C4-S5-C6-C7 67°; S5 on C6 equatorial; N16 on C6 axial; O12 on C11 equatorial	0.0
2	C3-C4-S5-C6 132°; C4-S5-C6-C7 55°; S5 on C6 axial; N16 on C6 equatorial; O12 on C11 axial	3.9
3	C3-C4-S5-C6 78°; C4-S5-C6-C7 -101°; S5 on C6 equatorial; N16 on C6 axial; O12 on C11 equatorial	4.4
4	C3-C4-S5-C6 131°; C4-S5-C6-C7 64°; S5 on C6 equatorial; N16 on C6 axial; O12 on C11 equatorial	8.2